**Vibrations of NC(=S)NC(=O)O, C2H4N2O2S (calculated, gas phase, harmonic)**

Harmonic vibrations (cm^-1): 90, 121, 230, 349, 414, 441, 501, 529, 634, 646, 666, 690, 791, 879, 997, 1088, 1181, 1294, 1399, 1445, 1563, 1632, 1803, 3527, 3630, 3717, 3807
Zero-point energy: 204 kJ/mol
Entropy at 298.15 K (vibrations below 60 cm^-1 counted as 60): 348.8 J/(mol K)
Rotational constants (GHz): 5.178, 1.297, 1.037